**Calculated electron affinities of radicals (gas phase, 298.15 K, from a machine-learned potential, ±0.6 kcal/mol)**

radical: anion, electron affinity (kcal/mol)
COc1ccc(C([O])(O)CC(F)F)cc1: COc1ccc(C([O-])(O)CC(F)F)cc1, 71.6
[CH2]S(=O)(=O)C=CC#N: [CH2-]S(=O)(=O)C=CC#N, 72.8
C=CC1=NC(C2CC2)=C[N]1: C=Cc1nc(C2CC2)c[n-]1, 54.1
[CH2]C(=O)CNC(=O)c1cccc(Br)c1: [CH2-]C(=O)CNC(=O)c1cccc(Br)c1, 59.4
CC(=O)C[N]C(=O)c1cccc(Br)c1: CC(=O)C[N-]C(=O)c1cccc(Br)c1, 81.1
CC(C)(C)[C](N)C(=O)OCO: CC(C)(C)[C-](N)C(=O)OCO, 30.3
CC(C)(C)C([NH])C(=O)OCO: CC(C)(C)C([NH-])C(=O)OCO, 35.2
[NH]C(C[N+](=O)[O-])C[N+](=O)[O-]: [NH-]C(C[N+](=O)[O-])C[N+](=O)[O-], 52.2
N#C[CH]C(=O)NCC=O: N#C[CH-]C(=O)NCC=O, 63.2
N#CCC(=O)[N]CC=O: N#CCC(=O)[N-]CC=O, 84.9
N#CCC(=O)N[CH]C=O: N#CCC(=O)N[CH-]C=O, 53.2
CN(C=CP(C)C)CC[O]: CN(C=CP(C)C)CC[O-], 53.4
[O]CCN=CC=CCc1ccccc1: [O-]CCN=CC=CCc1ccccc1, 56.9
[O]C(=O)CS(=O)(=O)NCCc1ccccc1: O=C([O-])CS(=O)(=O)NCCc1ccccc1, 102.2
O=C(O)[CH]S(=O)(=O)NCCc1ccccc1: O=C(O)[CH-]S(=O)(=O)NCCc1ccccc1, 75.4
O=C(O)CS(=O)(=O)[N]CCc1ccccc1: O=C(O)CS(=O)(=O)[N-]CCc1ccccc1, 80.1
CNCc1c(B([O])O)cnn1C(=O)Oc1nc(C#N)c([N+](=O)[O-])[nH]1: CNCc1c(B([O-])O)cnn1C(=O)Oc1nc(C#N)c([N+](=O)[O-])[nH]1, 89.3
CNCc1c(B(O)O)cnn1C(=O)OC1=NC(C#N)=C([N+](=O)[O-])[N]1: CNCc1c(B(O)O)cnn1C(=O)Oc1nc(C#N)c([N+](=O)[O-])[n-]1, 108.6